Calculated geometry and vibrations of O=Cc1c[nH]c(Br)n1, C4H3BrN2O (gas phase, Å, at the energy minimum)

11
O=Cc1c[nH]c(Br)n1
N -1.18 0.45 -0.14
C 0.82 -0.58 0.14
C -1.35 -0.82 0.03
N -0.18 -1.50 0.21
Br -2.98 -1.71 0.05
H -0.10 -2.49 0.35
O 2.00 2.14 -0.17
C 0.20 0.62 -0.08
C 0.81 1.94 -0.23
H 0.09 2.76 -0.40
H 1.86 -0.83 0.24

Vibrational wavenumbers, cm⁻¹: 94, 147, 211, 280, 286, 333, 554, 561, 651, 688, 769, 807, 972, 1007, 1018, 1104, 1197, 1287, 1347, 1418, 1443, 1512, 1586, 1750, 2982, 3292, 3664
Zero-point energy: 1.919 eV
Entropy at 298.15 K (vibrations below 60 cm^-1 counted as 60): 360.1 J/(mol K)
Rotational constants (GHz): 6.484, 0.599, 0.549